Calculated proton affinities of CC(=O)Oc1ccnc(OC(C)=O)n1 (gas phase, 298.15 K, ±0.03 eV)

| ion formed | atom | proton affinity (eV) |
| --- | --- | --- |
| CC(=O)Oc1cc[nH+]c(OC(C)=O)n1 | N | 9.622 |
| CC(=O)Oc1ccnc(OC(C)=O)[nH+]1 | N | 9.535 |
| CC(=O)Oc1ccnc(OC(C)=[OH+])n1 | O | 9.173 |
| CC(=O)Oc1nccc(OC(C)=[OH+])n1 | O | 9.057 |